## Isomers, computed (gas phase, 298.15 K, ±1.2 kJ/mol)

### C14H20FN3OS

isomer	ΔH relative to the lowest isomer listed (kJ/mol)
C[C@H]1C[C@H]2[C@H](CC[C@@H](NO)N2C#N)C[C@H]1SCC#CF	26.5
C[C@H]1C[C@H]2[C@@H](CC[C@@H](NO)N2C#N)C[C@@H]1SCC#CF	2.6
C[C@H]1C[C@@H]2[C@H](CC[C@H](NO)N2C#N)C[C@@H]1SCC#CF	1.1
C[C@H]1C[C@@H]2[C@H](CC[C@H](NO)N2C#N)C[C@H]1SCC#CF	0.0

### C10H13N5O3

isomer	ΔH relative to the lowest isomer listed (kJ/mol)
CC(C)[C@H]1C[C@H](C#Cn2nnc([N+](=O)[O-])n2)CO1	1.0
CC(C)[C@H]1C[C@@H](C#Cn2nnc([N+](=O)[O-])n2)CO1	0.0